Reaction energies (calculated, isolated molecules, 298.15 K, machine-learned potential, ±0.8 kcal/mol)

reaction: type | reaction enthalpy (kcal/mol)
CC(C)(CC(=O)O)[N+](=O)[O-] = CC(C)(C)[N+](=O)[O-] + O=C=O: loss of carbon dioxide | -8.4
N#CC1CCC(C=O)C(C2CC2)C1 + OO = N#CC1CCC(C(=O)O)C(C2CC2)C1 + O: oxidation of the C(=O)-H group with hydrogen peroxide | -88.5
OCc1ccc2c(Cl)c[nH]c2c1 + ClCl = OCc1ccc2c(Cl)c(Cl)[nH]c2c1 + Cl: chlorination of the aromatic ring | -27.2
O=C(Nc1ccccn1)C1CCCCC1 + ClCl = O=C(Nc1cccc(Cl)n1)C1CCCCC1 + Cl: chlorination of the aromatic ring | -30.7